## Proton affinities (calculated, isolated molecules, 298.15 K, ±0.6 kcal/mol)

### COC(=O)NC(=O)NCC#N

ion formed	atom	proton affinity (kcal/mol)
COC(=O)NC(=[OH+])NCC#N	O	204.6
COC(=[OH+])NC(=O)NCC#N	O	202.0

### COc1ccc(COS(=O)(=O)O)cc1

ion formed	atom	proton affinity (kcal/mol)
COc1ccc(COS(=O)(O)=[OH+])cc1	O	189.9
C[OH+]c1ccc(COS(=O)(=O)O)cc1	O	184.1
COc1ccc(COS(=O)(=O)[OH2+])cc1	O	176.4

### COC1CC2CCCCCC2N1Cc1c(O)n[nH]c1P(C)C

ion formed	atom	proton affinity (kcal/mol)
COC1CC2CCCCCC2[NH+]1Cc1c(O)n[nH]c1P(C)C	N	239.7
COC1CC2CCCCCC2N1Cc1c(P(C)C)[nH][nH+]c1O	N	233.0
COC1CC2CCCCCC2N1Cc1c(O)n[nH]c1[PH+](C)C	P	228.5

### CN(C)c1cccc(-c2ccc(C#N)cc2)c1

ion formed	atom	proton affinity (kcal/mol)
C[NH+](C)c1cccc(-c2ccc(C#N)cc2)c1	N	221.3
CN(C)c1cccc(-c2ccc(C#[NH+])cc2)c1	N	200.7

### CP(C)CNC(=O)CC(N)=O

ion formed	atom	proton affinity (kcal/mol)
C[PH+](C)CNC(=O)CC(N)=O	P	232.1
CP(C)CNC(=[OH+])CC(N)=O	O	222.3